Calculated geometry and vibrations (isolated molecules, Å, at the energy minimum):

C[Si](C)(C)C#CCOc1ccccc1, C12H16OSi:

30
C[Si](C)(C)C#CCOc1ccccc1
Si 1.824 0.231 -2.017
H -0.929 -2.697 2.524
C -1.324 -1.700 2.661
H 1.315 -1.093 -4.043
H -1.495 -1.361 0.552
C -2.453 0.658 -0.635
C 2.708 1.834 -1.677
H -1.225 -1.779 4.803
H 2.256 2.655 -2.233
O -2.540 1.165 0.685
C -1.656 -0.947 1.535
H 3.757 1.765 -1.968
H -2.991 1.377 -1.249
C -1.075 0.530 -1.115
H -2.123 0.519 5.083
C 2.567 -1.156 -1.020
C -1.487 -1.187 3.938
C -2.164 0.337 1.705
H 2.510 -0.938 0.047
C 0.072 0.417 -1.500
H -2.966 -0.304 -0.708
H 3.615 -1.306 -1.280
H -2.723 1.864 3.088
H 2.666 2.083 -0.616
H 2.885 -0.298 -4.181
H 2.036 -2.092 -1.200
C 1.858 -0.170 -3.836
C -2.328 0.864 2.986
C -1.991 0.104 4.094
H 1.402 0.628 -4.422

Harmonic vibrations (cm^-1): 2, 20, 40, 66, 88, 140, 151, 169, 169, 193, 198, 211, 237, 240, 292, 334, 387, 400, 421, 474, 514, 543, 617, 636, 676, 681, 702, 710, 710, 764, 778, 778, 794, 831, 870, 870, 875, 899, 976, 996, 1012, 1018, 1036, 1047, 1085, 1108, 1170, 1197, 1258, 1290, 1290, 1296, 1297, 1338, 1361, 1400, 1456, 1460, 1460, 1468, 1469, 1478, 1490, 1498, 1534, 1638, 1652, 2231, 3030, 3031, 3031, 3035, 3113, 3114, 3116, 3116, 3119, 3121, 3122, 3184, 3191, 3205, 3212, 3219
Zero-point energy: 643 kJ/mol
Entropy at 298.15 K (vibrations below 60 cm^-1 counted as 60): 539.6 J/(mol K)
Rotational constants (GHz): 1.083, 0.273, 0.248

C=C[C@H](O)c1ncc(S)c(Br)n1, C7H7BrN2OS:

19
C=C[C@H](O)c1ncc(S)c(Br)n1
Br 0.283 -3.574 -1.502
C 0.363 -2.323 1.082
C 0.079 -2.151 -0.279
C 0.681 3.059 -1.284
C -0.493 0.010 0.051
H 1.447 3.406 -1.961
N -0.253 -0.023 1.357
C -0.957 1.325 -0.537
H -1.840 1.104 -1.146
H 0.413 1.210 -2.257
H 0.373 3.708 -0.477
H -0.971 1.875 1.297
S 0.905 -3.786 1.877
C 0.120 1.865 -1.446
H 0.370 -1.210 2.922
C 0.172 -1.181 1.857
N -0.339 -1.014 -0.791
H 0.968 -4.530 0.767
O -1.321 2.229 0.470

Harmonic vibrations (cm^-1): 30, 54, 82, 108, 133, 159, 183, 241, 279, 299, 333, 374, 394, 411, 443, 542, 586, 618, 650, 687, 753, 813, 892, 936, 955, 958, 964, 1025, 1028, 1067, 1171, 1196, 1206, 1272, 1310, 1312, 1343, 1363, 1418, 1439, 1470, 1560, 1597, 1692, 2708, 3027, 3157, 3175, 3176, 3256, 3735
Zero-point energy: 344 kJ/mol
Entropy at 298.15 K (vibrations below 60 cm^-1 counted as 60): 469.7 J/(mol K)
Rotational constants (GHz): 1.003, 0.346, 0.273

CSCOC(=O)c1cccc(C(C)=O)c1, C11H12O3S:

27
CSCOC(=O)c1cccc(C(C)=O)c1
C -0.632 3.250 0.015
O -1.202 4.273 -0.306
C 1.731 -2.761 0.546
C -1.507 2.089 -2.003
C -0.230 -0.284 -1.323
H 2.542 -2.479 1.211
H -0.198 2.422 1.948
H -1.993 3.023 -2.246
H -1.077 -1.092 -3.106
H 2.107 -3.289 -0.326
H 1.377 -2.891 3.451
C 0.434 -1.575 -1.008
H -0.284 -3.500 3.542
O 1.130 -1.523 0.148
S 0.593 -3.858 1.381
H 0.032 -1.952 2.745
C -0.103 0.833 -0.499
C -1.634 0.976 -2.822
H 0.493 0.759 0.397
H 1.226 2.911 1.038
C -0.741 2.024 -0.837
H -2.229 1.031 -3.722
H 0.172 4.151 1.758
C -0.995 -0.212 -2.484
C 0.196 3.181 1.272
O 0.371 -2.557 -1.702
C 0.424 -2.950 2.929

Harmonic vibrations (cm^-1): 23, 35, 51, 73, 80, 110, 137, 160, 176, 184, 211, 238, 326, 359, 371, 402, 423, 444, 475, 529, 604, 605, 674, 698, 722, 757, 761, 779, 841, 853, 932, 935, 968, 978, 979, 982, 1017, 1020, 1040, 1048, 1096, 1105, 1132, 1180, 1252, 1300, 1323, 1325, 1348, 1353, 1372, 1397, 1457, 1460, 1478, 1478, 1488, 1492, 1521, 1634, 1650, 1748, 1787, 3046, 3048, 3092, 3118, 3138, 3152, 3164, 3167, 3196, 3210, 3216, 3223
Zero-point energy: 551 kJ/mol
Entropy at 298.15 K (vibrations below 60 cm^-1 counted as 60): 525.1 J/(mol K)
Rotational constants (GHz): 0.914, 0.273, 0.223

C=Cc1ccncc1C(C)=O, C9H9NO:

20
C=Cc1ccncc1C(C)=O
H 0.933 -2.357 -2.687
C 0.444 -0.109 0.344
C 1.244 0.388 2.745
H 1.109 -0.658 3.016
H -1.932 1.162 -2.658
H 2.299 0.537 2.513
H -3.241 1.877 -1.570
H -1.092 -0.957 -2.538
H 2.298 -1.026 0.930
C 1.529 -0.973 0.172
N 1.723 -1.757 -0.887
C 0.387 0.760 1.559
C 0.782 -1.709 -1.833
H 0.973 1.030 3.576
H -2.153 0.969 0.393
C -2.343 1.286 -1.666
O -0.321 1.746 1.597
C -0.347 -0.909 -1.758
C -0.540 -0.067 -0.662
C -1.751 0.767 -0.587

Harmonic vibrations (cm^-1): 41, 106, 113, 175, 186, 247, 280, 356, 373, 401, 473, 524, 567, 614, 633, 667, 740, 792, 824, 864, 944, 953, 973, 1003, 1007, 1044, 1050, 1068, 1121, 1188, 1236, 1265, 1303, 1326, 1336, 1395, 1441, 1454, 1479, 1490, 1522, 1585, 1635, 1675, 1742, 3050, 3123, 3152, 3167, 3177, 3188, 3206, 3212, 3248
Zero-point energy: 417 kJ/mol
Entropy at 298.15 K (vibrations below 60 cm^-1 counted as 60): 410.2 J/(mol K)
Rotational constants (GHz): 1.380, 1.181, 0.648

O=C(O)COC(=O)c1cccc(O)c1, C9H8O5:

22
O=C(O)COC(=O)c1cccc(O)c1
H 1.766 -2.797 0.627
O 1.519 -0.744 0.459
C 1.462 -1.939 2.553
H 3.092 -1.760 1.195
C 0.511 1.513 -0.729
H 1.512 -3.056 4.048
O 0.779 -1.108 3.078
H -3.804 0.663 -2.012
C 0.227 -0.855 0.076
O -0.420 -1.857 0.249
O -3.375 1.503 -2.187
C -0.028 2.628 -1.364
H -2.171 -0.554 -0.933
C -1.328 2.610 -1.848
H 1.519 1.525 -0.348
C -2.105 1.464 -1.695
O 1.878 -3.069 3.155
C 2.012 -1.874 1.147
H -1.756 3.470 -2.342
C -0.275 0.373 -0.586
C -1.584 0.345 -1.065
H 0.570 3.520 -1.480

Harmonic vibrations (cm^-1): 30, 38, 49, 99, 149, 162, 233, 280, 290, 333, 355, 411, 438, 472, 497, 519, 550, 553, 635, 656, 690, 698, 766, 810, 820, 884, 900, 912, 924, 996, 1016, 1053, 1070, 1100, 1143, 1173, 1181, 1201, 1261, 1304, 1318, 1340, 1352, 1362, 1440, 1468, 1493, 1538, 1652, 1658, 1784, 1848, 3092, 3151, 3186, 3195, 3212, 3232, 3776, 3841
Zero-point energy: 428 kJ/mol
Entropy at 298.15 K (vibrations below 60 cm^-1 counted as 60): 464.9 J/(mol K)
Rotational constants (GHz): 1.891, 0.320, 0.297

FC(F)C[C@H](Br)c1ccc(Cl)cc1, C9H8BrClF2:

21
FC(F)C[C@H](Br)c1ccc(Cl)cc1
F 3.266 1.637 0.984
F 2.698 3.287 -0.337
H 0.745 1.914 0.539
C -1.161 -0.308 -0.953
H 0.846 1.719 -1.214
C -2.474 -0.733 -0.819
C -0.222 -0.564 0.047
Br 2.083 -1.002 -1.568
H -3.202 -0.540 -1.592
H 3.357 1.530 -0.998
C 2.709 1.934 -0.224
H -2.243 -2.234 2.216
C 1.294 1.422 -0.267
C 1.190 -0.080 -0.070
H -0.863 0.208 -1.856
C -1.933 -1.693 1.334
H 0.102 -1.474 1.962
H 1.763 -0.386 0.801
C -0.619 -1.262 1.184
C -2.850 -1.422 0.330
Cl -4.486 -1.954 0.502

Harmonic vibrations (cm^-1): 27, 44, 55, 81, 105, 151, 172, 231, 288, 326, 334, 414, 432, 473, 493, 538, 572, 619, 653, 697, 735, 839, 845, 848, 894, 964, 982, 1034, 1035, 1097, 1114, 1123, 1129, 1154, 1199, 1205, 1224, 1265, 1289, 1317, 1336, 1382, 1409, 1439, 1449, 1469, 1532, 1623, 1646, 3056, 3112, 3127, 3133, 3182, 3186, 3214, 3215
Zero-point energy: 398 kJ/mol
Entropy at 298.15 K (vibrations below 60 cm^-1 counted as 60): 480.3 J/(mol K)
Rotational constants (GHz): 0.916, 0.226, 0.201